# Computed conformers of C[C@@](O)(c1nncc(N)c1S(=O)(=O)c1ncsn1)C(F)F (isolated molecules, atoms numbered as in the SMILES, hydrogens last, ±0.004 eV)

conformer: shape, relative energy (eV)
1: C1-C2-O3-H25 -170°; C1-C2-C4-N5 62°; C7-C8-N9-H27 176°; C8-C10-S11-O12 124°; C10-S11-C14-N15 -154°; hydrogen bond O3-H···O12 2.01 Å; hydrogen bond N9-H···O13 1.86 Å, 0.000
2: C1-C2-O3-H25 -169°; C1-C2-C4-N5 62°; C7-C8-N9-H27 176°; C8-C10-S11-O12 123°; C10-S11-C14-N15 27°; hydrogen bond O3-H···O12 2.02 Å; hydrogen bond N9-H···O13 1.85 Å, 0.010
3: C1-C2-O3-H25 -86°; C1-C2-C4-N5 25°; C7-C8-N9-H27 7°; C8-C10-S11-O12 139°; C10-S11-C14-N15 38°; hydrogen bond N9-H···O13 1.86 Å, 0.091
4: C1-C2-O3-H25 -87°; C1-C2-C4-N5 25°; C7-C8-N9-H27 6°; C8-C10-S11-O12 138°; C10-S11-C14-N15 -145°; hydrogen bond N9-H···O13 1.86 Å, 0.098